# Computed heats of reaction (gas phase, 298.15 K, machine-learned potential, ±0.03 eV)

reaction,ΔH (eV),Gibbs energy of reaction (eV),log10 K
C#CCCCCN=[N+]=[N-] + ClCl = C#CCCCC(Cl)N=[N+]=[N-] + Cl,-1.340,-1.309,22.1